Calculated geometry (gas phase, Å, at the energy minimum)

C=C[C@H]1C[C@@H]([C@H](O)c2cccc(Cc3nnc(O)o3)c2)[C@H]1C, C17H20N2O3:

Rotational constants (GHz): 0.721, 0.104, 0.102

42
C=C[C@H]1C[C@@H]([C@H](O)c2cccc(Cc3nnc(O)o3)c2)[C@H]1C
C -1.6528 -1.0277 5.5696
C -2.3059 -1.3017 4.4408
C -2.4161 -0.3865 3.2714
C -1.6162 0.9303 3.2168
C -1.4832 0.7178 1.6965
C -0.2219 1.1900 1.0097
O -0.1843 2.6017 1.2151
C -0.2038 0.8452 -0.4604
C -1.1328 1.4170 -1.3290
C -1.1155 1.0970 -2.6811
C -0.1730 0.2047 -3.1796
C 0.7650 -0.3695 -2.3252
C 1.7954 -1.3350 -2.8689
C 2.5940 -0.7321 -3.9616
N 2.5435 -0.9686 -5.2237
N 3.4579 -0.0855 -5.8332
C 3.9559 0.5864 -4.8580
O 4.8668 1.5454 -4.8823
O 3.4861 0.2623 -3.6461
C 0.7439 -0.0385 -0.9729
C -1.7547 -0.7952 1.9138
C -0.5180 -1.6589 2.0873
H -1.6198 -1.7367 6.3840
H -1.1445 -0.0837 5.7124
H -2.8087 -2.2597 4.3463
H -3.4708 -0.1736 3.0795
H -0.6470 0.8305 3.7071
H -2.0968 1.8412 3.5630
H -2.3384 1.1685 1.1889
H 0.6477 0.7254 1.4880
H 0.5723 2.9508 0.7381
H -1.8559 2.1238 -0.9451
H -1.8371 1.5442 -3.3504
H -0.1572 -0.0399 -4.2343
H 2.4617 -1.6591 -2.0696
H 1.3132 -2.2181 -3.2857
H 5.1087 1.6798 -5.8048
H 1.4806 -0.4724 -0.3062
H -2.4250 -1.2531 1.1866
H 0.1691 -1.2406 2.8236
H -0.7972 -2.6530 2.4362
H 0.0146 -1.7727 1.1436

CC/C(=C/N)C1CC1, C7H13N:

Rotational constants (GHz): 2.271, 1.848, 1.135

21
CC/C(=C/N)C1CC1
C 1.4784 -1.3792 1.5303
C 0.0172 -1.2836 1.0967
C -0.3113 0.0391 0.4642
C -1.1894 0.8781 1.0336
N -1.4545 2.1793 0.6045
C 0.4279 0.4444 -0.7652
C -0.3315 0.7234 -2.0426
C 0.5321 -0.5006 -1.9282
H 1.6967 -2.3515 1.9715
H 1.7113 -0.6081 2.2642
H 2.1419 -1.2410 0.6766
H -0.6353 -1.4409 1.9575
H -0.1924 -2.0947 0.3936
H -1.7076 0.5914 1.9402
H -1.1822 2.3539 -0.3500
H -2.3932 2.4921 0.7859
H 1.2982 1.0721 -0.6078
H -1.4011 0.5741 -2.0162
H 0.0079 1.5248 -2.6822
H 1.4561 -0.5201 -2.4854
H 0.0309 -1.4528 -1.8413

CS/C=C/C[SiH3], C4H10SSi:

Rotational constants (GHz): 7.788, 0.755, 0.729

16
CS/C=C/C[SiH3]
C 0.2222 2.9301 -1.8379
S -0.8772 1.5143 -1.6448
C -0.0266 0.6579 -0.3769
C 0.1025 -0.6726 -0.3597
C 0.6563 -1.4430 0.7963
Si -0.7185 -2.2571 1.7861
H -0.2521 3.6051 -2.5458
H 1.1898 2.6222 -2.2248
H 0.3455 3.4459 -0.8879
H 0.3325 1.2602 0.4522
H -0.2626 -1.2423 -1.2077
H 1.3410 -2.2191 0.4476
H 1.2174 -0.7840 1.4621
H -1.5562 -3.0799 0.8910
H -1.5589 -1.2158 2.4072
H -0.1553 -3.1221 2.8431